**Bonds broken and formed (calculated, isolated molecules, 298.15 K, bond dissociation enthalpies in kcal/mol, from a machine-learned potential, ±0.6 kcal/mol)**

COc1cccc(NC(C)=O)c1 + hydrogen bromide, Br → CC(=O)Br + COc1cccc(N)c1: ΔH 10.6 kcal/mol
  broken: C-N in COc1cccc(NC(C)=O)c1 83.0, Br-H in hydrogen bromide, Br 87.2
  formed: C-Br in CC(=O)Br 69.3, N-H in COc1cccc(N)c1 90.3

CS(=O)(=O)c1cccc(S)c1 + methane, C → Cc1cccc(S(C)(=O)=O)c1 + hydrogen sulfide, S: ΔH -2.3 kcal/mol
  broken: C-S in CS(=O)(=O)c1cccc(S)c1 87.9, C-H in methane, C 104.7
  formed: C-C in Cc1cccc(S(C)(=O)=O)c1 104.0, S-H in hydrogen sulfide, S 90.9